Proton affinities, computed (isolated molecules, 298.15 K, ±0.02 eV):

**COC(=O)CC(C)(C)O**

ion formed: atom, proton affinity (eV)
COC(=[OH+])CC(C)(C)O: O, 9.155

**COC(=O)CC(C)(C)OC**

COC(=O)CC(C)(C)[OH+]C: O, 9.417
COC(=[OH+])CC(C)(C)OC: O, 9.413

**COC(=O)CC(C)(C)OC(C)=O**

COC(=[OH+])CC(C)(C)OC(C)=O: O, 9.383
COC(=O)CC(C)(C)OC(C)=[OH+]: O, 9.009

**COC(=O)CC(C)(C)S**

COC(=[OH+])CC(C)(C)S: O, 8.997
C[OH+]C(=O)CC(C)(C)S: O, 8.288

**COC(=O)CC(C)(C)S(C)(=O)=O**

COC(=[OH+])CC(C)(C)S(C)(=O)=O: O, 9.293

**COC(C)(C)CC#N**

COC(C)(C)CC#[NH+]: N, 8.482
C[OH+]C(C)(C)CC#N: O, 8.385

**COC(C)(C)CC(=O)O**

C[OH+]C(C)(C)CC(=O)O: O, 9.213

**COC(C)(C)CC(C)=O**

C[OH+]C(C)(C)CC(C)=O: O, 9.422
COC(C)(C)CC(C)=[OH+]: O, 9.416

**COC(C)(C)CC(C)C**

C[OH+]C(C)(C)CC(C)C: O, 8.903

**COC(C)(C)CC=O**

C[OH+]C(C)(C)CC=O: O, 9.143

**COC(C)(C)CCO**

C[OH+]C(C)(C)CCO: O, 9.330

**COC(C)(C)CF**

C[OH+]C(C)(C)CF: O, 8.623